Computed effects of one substituent (isolated molecules, 298.15 K, from a machine-learned potential, ±3 kJ/mol)

Bond dissociation enthalpy:

substituent    molecule                           product                                   bond dissociation enthalpy (kJ/mol)
amino          NC(O)Cc1ccc([N+](=O)[O-])cc1       N[CH]Cc1ccc([N+](=O)[O-])cc1 + [OH]       393.7
cyclobutyl     O=[N+]([O-])c1ccc(CC(O)C2CCC2)cc1  O=[N+]([O-])c1ccc(C[CH]C2CCC2)cc1 + [OH]  400.4
hydroxymethyl  O=[N+]([O-])c1ccc(CC(O)CO)cc1      O=[N+]([O-])c1ccc(C[CH]CO)cc1 + [OH]      407.7
propargyl      C#CCC(O)Cc1ccc([N+](=O)[O-])cc1    C#CC[CH]Cc1ccc([N+](=O)[O-])cc1 + [OH]    407.9
methoxy        COC(O)Cc1ccc([N+](=O)[O-])cc1      CO[CH]Cc1ccc([N+](=O)[O-])cc1 + [OH]      416.0

substituent     molecule                   product                         bond dissociation enthalpy (kJ/mol)
H               CC(=O)OC(=O)CCF            C[C]=O + [O]C(=O)CCF            378.2
methyl          CCC(=O)OC(=O)CCF           CC[C]=O + [O]C(=O)CCF           380.5
benzyl          O=C(CCF)OC(=O)CCc1ccccc1   [O]C(=O)CCF + O=[C]CCc1ccccc1   381.1
aminomethyl     NCCC(=O)OC(=O)CCF          NCC[C]=O + [O]C(=O)CCF          381.1
methylsulfonyl  CS(=O)(=O)CC(=O)OC(=O)CCF  CS(=O)(=O)C[C]=O + [O]C(=O)CCF  385.1

Deprotonation enthalpy:

substituent       molecule                       product                            deprotonation enthalpy (kJ/mol)
carboxy           C=CC(NC(C)=O)OC(=O)CC(=O)O     C=CC(NC(C)=O)OC(=O)[CH-]C(=O)O     1370.3
2-furyl           C=CC(NC(C)=O)OC(=O)Cc1ccco1    C=CC(NC(C)=O)OC(=O)[CH-]c1ccco1    1451.5
propynyl          C=CC(NC(C)=O)OC(=O)CC#CC       C=CC(NC(C)=O)OC(=O)[CH-]C#CC       1452.6
trifluoromethoxy  C=CC(NC(C)=O)OC(=O)COC(F)(F)F  C=CC(NC(C)=O)OC(=O)[CH-]OC(F)(F)F  1456.3
H                 C=CC(NC(C)=O)OC(C)=O           C=CC(NC(C)=O)OC([CH2-])=O          1503.4